A relaxed molecule, calculated positions (Å). Atoms in no particular order

atom x y z
H1 -1.225 0.873 0.741
C2 1.227 2.036 0.262
H3 2.029 -0.063 1.395
H4 0.754 2.539 1.096
O5 1.100 -0.193 1.190
O6 -0.818 -1.452 -1.490
H7 -2.370 -3.708 1.204
H8 3.144 3.115 0.615
H9 3.306 1.603 -0.390
H10 1.287 0.215 -0.833
C11 1.568 2.865 -0.939
C12 2.662 2.390 -0.022
C13 0.790 0.617 0.059
H14 -1.105 -1.595 1.590
H15 -0.938 -3.648 0.175
H16 -2.320 -2.992 -1.495
C17 -1.075 -0.948 -0.413
H18 -2.691 -1.254 0.915
H19 1.311 3.913 -0.920
C20 -1.726 -1.724 0.700
H21 1.491 2.393 -1.907
C22 -1.914 -3.190 0.363
H23 -0.998 1.089 -1.013
O24 -2.776 -3.379 -0.742
C25 -0.712 0.496 -0.145

Bonds of each atom but hydrogen, with their lengths:
C2: H4 1.083, C11 1.499, C12 1.505, C13 1.499
O5: H3 0.960, C13 1.425
O6: C17 1.217
C11: C2 1.499, C12 1.504, H19 1.079, H21 1.080
C12: C2 1.505, H8 1.079, H9 1.081, C11 1.504
C13: C2 1.499, O5 1.425, H10 1.097, C25 1.521
C17: O6 1.217, C20 1.505, C25 1.513
C20: H14 1.093, C17 1.505, H18 1.095, C22 1.516
C22: H7 1.088, H15 1.094, C20 1.516, O24 1.414
O24: H16 0.962, C22 1.414
C25: H1 1.091, C13 1.521, C17 1.513, H23 1.089

Double bond: O6=C17

C13 [C@H]: H10, O5, C2 anticlockwise seen from C25

SMILES: O=C(CCO)C[C@H](O)C1CC1

Atoms in the order of the SMILES: O6, C17, C20, C22, O24, C25, C13, O5, C2, C12, C11